Bonds broken and formed, calculated (isolated molecules, 298.15 K, bond dissociation enthalpies in kJ/mol, ±2 kJ/mol):

CC(=O)Oc1cccc(CCl)c1 + O → CC(=O)O + Oc1cccc(CCl)c1
Broken: C-O in CC(=O)Oc1cccc(CCl)c1 320.3, O-H in O 496.4
Formed: C-O in CC(=O)O 457.5, O-H in Oc1cccc(CCl)c1 368.2
ΔH = 816.7 - 825.7 = -9.0 kJ/mol